Reaction thermochemistry (calculated, isolated molecules, 298.15 K, ±0.02 to 0.05 eV)

reaction	ΔH (eV)	ΔG (eV)
CSc1cnc(C=O)nc1 + methanol (CO) = COC(O)c1ncc(SC)cn1	-0.609	-0.051
CSc1cnc(C=O)nc1 + hydrogen peroxide (OO) = CSc1cnc(C(=O)O)nc1 + water (O)	-3.759	-3.681
CSc1cnc(C=O)nc1 + water (O) = CSc1cnc(C(O)O)nc1	-0.387	0.107
CSc1cnc(C=O)nc1 + chlorine (ClCl) = O=Cc1ncc(SCCl)cn1 + hydrogen chloride (Cl)	-1.097	-1.074
ClCC1CCCCN1 = C=C1CCCCN1 + hydrogen chloride (Cl)	0.484	0.017
ClCC1CCCCN1 + chlorine (ClCl) = ClCC1NCCCC1Cl + hydrogen chloride (Cl)	-1.318	-1.288
ClCC1CCCCN1 + water (O) = OCC1CCCCN1 + hydrogen chloride (Cl)	0.264	0.297
ClCC1CCCCN1 + methane (C) = CC1CCCCN1 + chloromethane (CCl)	0.234	0.176
N#Cc1ccncc1C(F)(F)F + nitric acid (O[N+](=O)[O-]) = N#Cc1cc([N+](=O)[O-])ncc1C(F)(F)F + water (O)	-1.059	-1.003
N#Cc1ccncc1C(F)(F)F + methane (C) = Cc1cnccc1C#N + fluoroform (FC(F)F)	-0.054	-0.151
N#Cc1ccncc1C(F)(F)F + chlorine (ClCl) = N#Cc1ccnc(Cl)c1C(F)(F)F + hydrogen chloride (Cl)	-1.071	-1.035
N#Cc1ccncc1C(F)(F)F + nitric acid (O[N+](=O)[O-]) = N#Cc1ccnc([N+](=O)[O-])c1C(F)(F)F + water (O)	-0.800	-0.737
CCN1CCC(NC(=O)c2cccc3c2CCCCS3)C1 + nitric acid (O[N+](=O)[O-]) = CCN1CCC(NC(=O)c2cc([N+](=O)[O-])cc3c2CCCCS3)C1 + water (O)	-1.409	-1.345
CCN1CCC(NC(=O)c2cccc3c2CCCCS3)C1 + nitric acid (O[N+](=O)[O-]) = CCN1CCC(NC(=O)c2c([N+](=O)[O-])ccc3c2CCCCS3)C1 + water (O)	-1.257	-1.183
CCN1CCC(NC(=O)c2cccc3c2CCCCS3)C1 + water (O) = CCN1CCC(N)C1 + O=C(O)c1cccc2c1CCCCS2	0.177	0.080
CCN1CCC(NC(=O)c2cccc3c2CCCCS3)C1 + chlorine (ClCl) = CCN1CCC(NC(=O)c2ccc(Cl)c3c2CCCCS3)C1 + hydrogen chloride (Cl)	-1.340	-1.301
CCCC(=O)NCCl + methane (C) = butane (CCCC) + O=CNCCl	0.458	0.376
CCCC(=O)NCCl + chlorine (ClCl) = CCCC(=O)NC(Cl)Cl + hydrogen chloride (Cl)	-1.120	-1.094
CCCC(=O)NCCl + water (O) = CCCC(=O)NCO + hydrogen chloride (Cl)	0.043	0.082
CCCC(=O)NCCl + methane (C) = CC(=O)NCCl + propane (CCC)	0.186	0.116
Fc1nonc1NCNC1CCSC1 + chlorine (ClCl) = Fc1nonc1NCNC1(Cl)CCSC1 + hydrogen chloride (Cl)	-1.434	-1.385
Fc1nonc1NCNC1CCSC1 + chlorine (ClCl) = Fc1nonc1NCNC1CSC(Cl)C1 + hydrogen chloride (Cl)	-1.291	-1.250
Fc1nonc1NCNC1CCSC1 + hydrogen peroxide (OO) = O=S1CCC(NCNc2nonc2F)C1 + water (O)	-2.242	-2.177
OCc1cccc2ccc(F)cc12 + nitric acid (O[N+](=O)[O-]) = O=[N+]([O-])c1cc(F)cc2c(CO)cccc12 + water (O)	-1.092	-1.029
OCc1cccc2ccc(F)cc12 + chlorine (ClCl) = OCc1cccc2c(Cl)cc(F)cc12 + hydrogen chloride (Cl)	-1.231	-1.207
OCc1cccc2ccc(F)cc12 = O=Cc1cccc2ccc(F)cc12 + hydrogen ([H][H])	0.643	0.275
OCc1cccc2ccc(F)cc12 + methane (C) = methanol (CO) + Cc1cccc2ccc(F)cc12	0.194	0.107